Conformers (calculated, gas phase, atoms numbered as in the SMILES, hydrogens last, machine-learned potential, ±0.004 eV)

C=C[C@H](O)C(C)=O

conformer: shape, energy above the lowest (eV)
1: C1-C2-C3-O4 9°; C2-C3-O4-H12 -125°; C2-C3-C5-C6 -54°; hydrogen bond O4-H···O7 1.97 Å, 0.000
2: C1-C2-C3-O4 -127°; C2-C3-O4-H12 -125°; C2-C3-C5-C6 -57°; hydrogen bond O4-H···O7 1.97 Å, 0.005
3: C1-C2-C3-O4 -127°; C2-C3-O4-H12 -122°; C2-C3-C5-C6 -61°; hydrogen bond O4-H···O7 1.97 Å, 0.008
4: C1-C2-C3-O4 113°; C2-C3-O4-H12 -100°; C2-C3-C5-C6 -77°; hydrogen bond O4-H···O7 2.07 Å, 0.094
5: C1-C2-C3-O4 8°; C2-C3-O4-H12 57°; C2-C3-C5-C6 100°, 0.112

C=C[C@H]1C[C@H]2SCN[C@H](C(C)(C)C)[C@@H]2CS1

1: C1-C2-C3-C4 123°; N8-C9-C10-C11 -180°, 0.000
2: C1-C2-C3-C4 -3°; N8-C9-C10-C11 63°, 0.022
3: C1-C2-C3-C4 -121°; N8-C9-C10-C11 64°, 0.043
4: C1-C2-C3-C4 -3°; N8-C9-C10-C11 -177°, 0.139
5: C1-C2-C3-C4 -4°; N8-C9-C10-C11 -78°, 0.180

C=C[C@H]1C[C@H]2SCN[C@@H](C(C)(C)C)[C@H]2CS1

1: C1-C2-C3-C4 121°; N8-C9-C10-C11 48°, 0.000
2: C1-C2-C3-C4 -3°; N8-C9-C10-C11 171°, 0.018
3: C1-C2-C3-C4 125°; N8-C9-C10-C11 63°, 0.130
4: C1-C2-C3-C4 -2°; N8-C9-C10-C11 -173°, 0.198

C=C[C@H]1C[C@H]2SCN[C@@H](C(C)(C)C)[C@@H]2CS1

1: C1-C2-C3-C4 126°; N8-C9-C10-C11 -153°; C2 on C3 equatorial; S6 on C5 equatorial; C9 on C14 equatorial; C4 on C5 equatorial; C10 on C9 equatorial; C15 on C14 equatorial, 0.000
2: C1-C2-C3-C4 123°; N8-C9-C10-C11 -48°, 0.129
3: C1-C2-C3-C4 -121°; N8-C9-C10-C11 70°, 0.166
4: C1-C2-C3-C4 120°; N8-C9-C10-C11 81°, 0.217
5: C1-C2-C3-C4 -1°; N8-C9-C10-C11 -154°, 0.230

CCc1cc(F)cc(S(C)(=O)=O)c1

1: C1-C2-C3-C4 90°; C7-C8-S9-C10 88°, 0.000
2: C1-C2-C3-C4 -98°; C7-C8-S9-C10 -89°, 0.001
3: C1-C2-C3-C4 -90°; C7-C8-S9-C10 88°, 0.003
4: C1-C2-C3-C4 -8°; C7-C8-S9-C10 -88°, 0.030
5: C1-C2-C3-C4 33°; C7-C8-S9-C10 -88°, 0.034

CN(Cn1nccn1)B(O)O

1: C1-N2-C3-N4 -92°; N2-C3-N4-N5 -78°; C1-N2-B9-O10 -16°; N2-B9-O10-H19 176°; N2-B9-O11-H20 -25°; hydrogen bond O11-H···N5 2.08 Å, 0.000
2: C1-N2-C3-N4 -65°; N2-C3-N4-N5 98°; C1-N2-B9-O10 0°; N2-B9-O10-H19 7°; N2-B9-O11-H20 -178°, 0.136
3: C1-N2-C3-N4 -68°; N2-C3-N4-N5 101°; C1-N2-B9-O10 -1°; N2-B9-O10-H19 -176°; N2-B9-O11-H20 -175°, 0.175